Isomers, computed (isolated molecules, 298.15 K)

**C6H6N2O2 (±0.2 kcal/mol)**

isomer,relative enthalpy (kcal/mol)
N#CC/N=C/C=C/C(=O)O,0.0
N#CC/N=C\C=C/C(=O)O,5.5
N#CC/N=C/C=C\C(=O)O,0.7
N#CC/N=C\C=C\C(=O)O,3.2

**C10H12OS (±0.2 kcal/mol)**

isomer,relative enthalpy (kcal/mol)
CS[C@H](O)/C=C\c1ccccc1,2.4
CS[C@H](O)/C=C/c1ccccc1,0.0

**C10H15BO4 (±0.2 kcal/mol)**

isomer,relative enthalpy (kcal/mol)
Cc1ccc(C[C@H](O)[C@@H](O)B(O)O)cc1,1.9
Cc1ccc(C[C@H](O)[C@H](O)B(O)O)cc1,0.0

**C11H22N2O2 (±0.2 kcal/mol)**

isomer,relative enthalpy (kcal/mol)
CC(C)(C)[C@H]1CC[C@H](CN)C[C@H]1[N+](=O)[O-],0.6
CC(C)(C)[C@H]1CC[C@@H](CN)C[C@H]1[N+](=O)[O-],4.5
CC(C)(C)[C@H]1CC[C@@H](CN)C[C@@H]1[N+](=O)[O-],3.2
CC(C)(C)[C@H]1CC[C@H](CN)C[C@@H]1[N+](=O)[O-],0.0

**C6H14N2Si (±0.4 kcal/mol)**

isomer,relative enthalpy (kcal/mol)
CC(C)C[C@](N)([SiH3])C#N,38.6
C[Si](C)(C)[C@H](C#N)CN,4.6
C[Si](C)(C)[C@H]1CCN=N1,27.8
C[Si](C)(C)C1=NNCC1,24.9
C[Si](C)(C)C[C@H](N)C#N,6.7
C[C@](N)(C#N)[Si](C)(C)C,5.6
C[Si](C)(C)/N=C/C=C\N,0.0

**C5H6F3NS (±0.5 kcal/mol)**

isomer,relative enthalpy (kcal/mol)
N#CCCSCC(F)(F)F,0.0
CS/N=C/C=C/C(F)(F)F,21.6